Computed geometry (gas phase, Å, at the energy minimum)

29
C9H18N2
H 1.602 0.138 -2.572
H -0.829 3.595 1.461
N 0.745 0.394 -0.034
H 0.875 -3.096 -4.559
H 0.179 -0.215 3.426
H -2.764 0.875 1.523
C 1.262 -2.436 -3.782
N -0.907 -0.076 1.593
H 1.425 1.069 -0.352
H 1.387 1.625 2.245
C 0.739 -0.469 -2.309
H 2.150 -1.941 -4.176
C 0.219 -1.408 -3.352
H -1.905 1.114 3.058
C -2.109 0.397 2.250
H 0.877 -1.064 2.025
H -0.666 -1.917 -2.964
H 0.583 3.905 2.611
C 0.491 1.982 1.750
H -0.624 -0.982 -0.781
H 1.571 -3.046 -2.935
H -1.014 1.528 0.326
H -0.105 -0.844 -4.231
C -0.052 -0.796 2.523
H -2.636 -0.455 2.678
C -0.225 0.993 0.870
C 0.231 -0.386 -1.075
H -0.559 -1.709 2.831
C 0.061 3.225 1.954
SMILES: C=C[C@@H](N/C=C/CC)N(C)C

23
C10H9NO3
H 4.423 -1.442 2.941
H -2.925 -1.349 -1.079
C -1.410 1.537 -2.019
C 1.405 -0.499 1.467
H 0.870 -1.439 1.534
H -1.553 2.344 -2.720
H 3.095 0.582 2.310
C 3.373 -1.558 2.706
C -2.185 -0.564 -1.086
H 0.390 2.313 -1.167
O 2.474 -0.956 3.633
C -2.321 0.496 -1.973
C -0.155 0.455 -0.243
N -3.470 0.516 -2.884
H -1.002 -1.393 0.476
O -3.562 1.458 -3.658
C 1.004 0.485 0.653
H 1.586 1.400 0.630
C -0.331 1.507 -1.147
C 2.592 -0.378 2.325
C -1.102 -0.577 -0.225
H 3.069 -2.530 2.339
O -4.265 -0.409 -2.813
SMILES: O=[N+]([O-])c1ccc(/C=C/[C@@H]2CO2)cc1